Tautomeric equilibria, calculated (isolated molecules, 298.15 K, from a machine-learned potential, ±2 kJ/mol)

tautomer A,tautomer B,ΔH (A to B) (kJ/mol),ΔG (A to B) (kJ/mol),B at equilibrium (%)
COC(=O)C1CCC(O)C(=S)C1,COC(=O)C1CCC(=O)C(S)C1,-31.6,-34.0,>99
COC(=O)C1C=C(S)C(O)CC1,COC(=O)C1CCC(=O)C(S)C1,-47.0,-48.1,>99
COC(O)=C1CC=C(O)C(S)C1,COC(=O)C1CCC(=O)C(S)C1,-148.1,-147.6,>99
COC(O)=C1C=C(S)C(O)CC1,COC(=O)C1CCC(=O)C(S)C1,-140.9,-139.3,>99
CS(=O)C(O)=C1CC1,CS(=O)C(=O)C1CC1,-85.8,-86.6,>99
C=CC(OC(O)=CS)c1ccco1,C=CC(OC(=O)CS)c1ccco1,-91.2,-94.5,>99
C=CC(OC(O)C=S)c1ccco1,C=CC(OC(=O)CS)c1ccco1,-109.9,-112.0,>99